Bonds broken and formed, calculated (isolated molecules, 298.15 K, bond dissociation enthalpies in kJ/mol, ±2 kJ/mol):

CC(CCl)Cc1ccccc1 + hydrogen bromide, Br → CC(CCl)CBr + benzene, c1ccccc1: ΔH 29 kJ/mol
  broken: C-C in CC(CCl)Cc1ccccc1 436, Br-H in hydrogen bromide, Br 365
  formed: C-Br in CC(CCl)CBr 301, C-H in benzene, c1ccccc1 471

C=CC(Cl)CC1CC1 + hydrogen sulfide, S → C=CS + ClCCC1CC1: ΔH 23 kJ/mol
  broken: C-C in C=CC(Cl)CC1CC1 413, S-H in hydrogen sulfide, S 380
  formed: C-S in C=CS 361, C-H in ClCCC1CC1 409

C=CCOC(Br)C=C + hydrogen chloride, Cl → C=CCOC(Cl)C=C + hydrogen bromide, Br: ΔH 7 kJ/mol
  broken: C-Br in C=CCOC(Br)C=C 231, Cl-H in hydrogen chloride, Cl 431
  formed: C-Cl in C=CCOC(Cl)C=C 290, Br-H in hydrogen bromide, Br 365